**Bonds broken and formed, calculated (isolated molecules, 298.15 K, bond dissociation enthalpies in kcal/mol, machine-learned potential, ±0.5 kcal/mol)**

NCCOC(=O)OCF + Br → NBr + CCOC(=O)OCF: ΔH 19.4 kcal/mol
  broken: N-C in NCCOC(=O)OCF 87.4, Br-H in Br 87.2
  formed: N-Br in NBr 52.1, C-H in CCOC(=O)OCF 103.1